Computed enthalpies of isomers (gas phase, 298.15 K)

C13H15NSi (±3 kJ/mol):

| isomer | enthalpy above the lowest of these (kJ/mol) |
| --- | --- |
| C[Si](C)(C)C#CCc1ccc(C#N)cc1 | 41 |
| c1ccc(CC[SiH2]c2ccncc2)cc1 | 14 |
| Nc1ccc(Cc2cccc([SiH3])c2)cc1 | 11 |
| Cc1ccc(C[SiH2]c2ccncc2)cc1 | 0 |

C19H28N2O3 (±1.4 kJ/mol):

| isomer | enthalpy above the lowest of these (kJ/mol) |
| --- | --- |
| C=C[C@H](C)[C@H](C)c1cc(C(=O)OCC(C)C)ncc1NCC(C)=O | 1 |
| C=C[C@H](C)[C@@H](C)c1cc(C(=O)OCC(C)C)ncc1NCC(C)=O | 0 |

C12H13FN4O3S3 (±1.4 kJ/mol):

| isomer | enthalpy above the lowest of these (kJ/mol) |
| --- | --- |
| CNc1nc2sc(/C(SC)=C(\F)S(C)(=O)=O)nc2cc1/C=N\O | 33 |
| CNc1nc2sc(/C(SC)=C(/F)S(C)(=O)=O)nc2cc1/C=N\O | 24 |
| CNc1nc2sc(/C(SC)=C(\F)S(C)(=O)=O)nc2cc1/C=N/O | 9 |
| CNc1nc2sc(/C(SC)=C(/F)S(C)(=O)=O)nc2cc1/C=N/O | 0 |

C12H12N6O2 (±1.3 kJ/mol):

| isomer | enthalpy above the lowest of these (kJ/mol) |
| --- | --- |
| CNc1ncnc(/C=N\c2cccc([N+](=O)[O-])c2C)n1 | 0 |
| CNc1ncnc(/C=N/c2cccc([N+](=O)[O-])c2C)n1 | 0 |

C8H15N7O (±1.1 kJ/mol):

| isomer | enthalpy above the lowest of these (kJ/mol) |
| --- | --- |
| CN(C)[C@H]1CCCN[C@@H]1/N=N/c1nnon1 | 6 |
| CN(C)[C@H]1CCCN[C@H]1/N=N/c1nnon1 | 0 |

C5H5F3O3 (±2 kJ/mol):

| isomer | enthalpy above the lowest of these (kJ/mol) |
| --- | --- |
| O=CC(C=O)COC(F)(F)F | 94 |
| O=C(CO)CC(=O)C(F)(F)F | 83 |
| O=C[C@H](O)C(=O)CC(F)(F)F | 61 |
| O=C/C=C(\O)COC(F)(F)F | 58 |
| O=C(O)/C=C/[C@H](O)C(F)(F)F | 19 |
| O=C1O[C@H](C(F)(F)F)C[C@H]1O | 0 |